## Reaction enthalpies from bond strengths (computed, isolated molecules, 298.15 K, bond dissociation enthalpies in kJ/mol, ±1.8 kJ/mol)

N=CCO + ClCl -> Cl + N=C(Cl)CO; broken H-C in N=CCO 411, Cl-Cl in ClCl 242; formed H-Cl in Cl 431, C-Cl in N=C(Cl)CO 368; ΔH 653 - 799 = -146 kJ/mol